Bond dissociation enthalpies (computed, isolated molecules, 298.15 K, some bonds left out, ±0.4 kcal/mol):

CC(=O)OCCOO:

| bond | radicals formed | bond dissociation enthalpy (kcal/mol) |
| --- | --- | --- |
| O-O | CC(=O)OCC[O] + [OH] | 48.6 |
| C-O | [CH2]COC(C)=O + [O]O | 74.5 |
| O-H | CC(=O)OCCO[O] + [H] | 89.8 |
| C-O | CC([O])=O + [CH2]COO | 93.2 |
| C-C | [CH3] + O=[C]OCCOO | 96.2 |
| C-H | [CH2]C(=O)OCCOO + [H] | 98.7 |
| C-H | CC(=O)O[CH]COO + [H] | 101.8 |
| C-O | C[C]=O + [O]CCOO | 103.9 |

CC(Br)OO:

| bond | radicals formed | bond dissociation enthalpy (kcal/mol) |
| --- | --- | --- |
| O-O | CC([O])Br + [OH] | 45.3 |
| C-O | C[CH]Br + [O]O | 72.7 |
| O-H | CC(Br)O[O] + [H] | 90.8 |
| C-H | [CH2]C(Br)OO + [H] | 100.9 |

CC(C#N)OO:

| bond | radicals formed | bond dissociation enthalpy (kcal/mol) |
| --- | --- | --- |
| O-O | CC([O])C#N + [OH] | 46.4 |
| C-O | C[CH]C#N + [O]O | 59.6 |
| O-H | CC(C#N)O[O] + [H] | 88.7 |
| C-H | [CH2]C(C#N)OO + [H] | 103.6 |

CC(C)(C)CCOO:

| bond | radicals formed | bond dissociation enthalpy (kcal/mol) |
| --- | --- | --- |
| O-O | CC(C)(C)CC[O] + [OH] | 43.8 |
| C-O | [CH2]CC(C)(C)C + [O]O | 69.1 |
| O-H | CC(C)(C)CCO[O] + [H] | 84.8 |
| C-C | [CH3] + C[C](C)CCOO | 85.9 |
| C-C | C[C](C)C + [CH2]COO | 86.2 |
| C-H | CC(C)(C)[CH]COO + [H] | 99.0 |

CC(C=O)OO:

| bond | radicals formed | bond dissociation enthalpy (kcal/mol) |
| --- | --- | --- |
| O-O | CC([O])C=O + [OH] | 45.1 |
| C-O | C[CH]C=O + [O]O | 60.8 |
| C-C | [CH3] + O=C[CH]OO | 75.4 |
| O-H | CC(C=O)O[O] + [H] | 87.6 |
| C-H | CC([C]=O)OO + [H] | 89.4 |
| C-H | [CH2]C(C=O)OO + [H] | 102.9 |

CC(CC#N)OO:

| bond | radicals formed | bond dissociation enthalpy (kcal/mol) |
| --- | --- | --- |
| O-O | CC([O])CC#N + [OH] | 46.0 |
| C-O | C[CH]CC#N + [O]O | 72.5 |
| O-H | CC(CC#N)O[O] + [H] | 86.7 |
| C-H | CC([CH]C#N)OO + [H] | 94.4 |
| C-H | [CH2]C(CC#N)OO + [H] | 103.4 |
| C-C | [CH2]C(C)OO + [C]#N | 122.1 |